## Conformers (calculated, isolated molecules, atoms numbered as in the SMILES, hydrogens last, machine-learned potential, ±0.1 kcal/mol)

### CC(C)C/C=C\c1ccc([N+](=O)[O-])cc1

conformer	shape	energy above the lowest (kcal/mol)
1	C1-C2-C4-C5 173°; C2-C4-C5-C6 135°; C5-C6-C7-C8 -142°; C9-C10-N11-O12 179°	0.00
2	C1-C2-C4-C5 61°; C2-C4-C5-C6 107°; C5-C6-C7-C8 143°; C9-C10-N11-O12 0°	0.24
3	C1-C2-C4-C5 -169°; C2-C4-C5-C6 -125°; C5-C6-C7-C8 46°; C9-C10-N11-O12 -1°	0.39

### CC(C)C/C=C\c1ccccc1

conformer	shape	energy above the lowest (kcal/mol)
1	C1-C2-C4-C5 173°; C2-C4-C5-C6 134°; C5-C6-C7-C8 39°	0.00
2	C1-C2-C4-C5 61°; C2-C4-C5-C6 107°; C5-C6-C7-C8 142°	0.22
3	C1-C2-C4-C5 69°; C2-C4-C5-C6 140°; C5-C6-C7-C8 38°	0.76
4	C1-C2-C4-C5 -65°; C2-C4-C5-C6 -128°; C5-C6-C7-C8 -44°	1.05
5	C1-C2-C4-C5 -65°; C2-C4-C5-C6 105°; C5-C6-C7-C8 -129°	1.14

### CC(C)C/C=C\c1cccs1

conformer	shape	energy above the lowest (kcal/mol)
1	C1-C2-C4-C5 64°; C2-C4-C5-C6 96°; C5-C6-C7-C8 -26°	0.00
2	C1-C2-C4-C5 171°; C2-C4-C5-C6 142°; C5-C6-C7-C8 29°	0.00
3	C1-C2-C4-C5 171°; C2-C4-C5-C6 120°; C5-C6-C7-C8 -37°	0.41
4	C1-C2-C4-C5 171°; C2-C4-C5-C6 122°; C5-C6-C7-C8 -44°	0.47
5	C1-C2-C4-C5 -64°; C2-C4-C5-C6 112°; C5-C6-C7-C8 48°	1.24

### CC(C)C/C=C/c1ccncc1

conformer	shape	energy above the lowest (kcal/mol)
1	C1-C2-C4-C5 64°; C2-C4-C5-C6 -119°; C5-C6-C7-C8 5°	0.00
2	C1-C2-C4-C5 63°; C2-C4-C5-C6 -119°; C5-C6-C7-C8 175°	0.01
3	C1-C2-C4-C5 62°; C2-C4-C5-C6 112°; C5-C6-C7-C8 7°	0.46
4	C1-C2-C4-C5 -63°; C2-C4-C5-C6 114°; C5-C6-C7-C8 6°	0.68
5	C1-C2-C4-C5 59°; C2-C4-C5-C6 113°; C5-C6-C7-C8 -11°	0.68

### CC(C)C/C=C\c1ccncc1

conformer	shape	energy above the lowest (kcal/mol)
1	C1-C2-C4-C5 63°; C2-C4-C5-C6 -134°; C5-C6-C7-C8 141°	0.00
2	C1-C2-C4-C5 176°; C2-C4-C5-C6 -105°; C5-C6-C7-C8 38°	0.20
3	C1-C2-C4-C5 -174°; C2-C4-C5-C6 122°; C5-C6-C7-C8 -137°	0.90
4	C1-C2-C4-C5 61°; C2-C4-C5-C6 107°; C5-C6-C7-C8 53°	1.14

### C/C=C/C(=O)O

conformer	shape	energy above the lowest (kcal/mol)
1	C2-C3-C4-O5 0°; C3-C4-O6-H12 180°	0.00
2	C2-C3-C4-O5 180°; C3-C4-O6-H12 180°	0.29
3	C2-C3-C4-O5 0°; C3-C4-O6-H12 0°	5.31
4	C2-C3-C4-O5 -162°; C3-C4-O6-H12 7°	6.23